Bond strengths of CC(=O)ON=CF, computed (gas phase, 298.15 K, machine-learned potential, ±1.8 kJ/mol)

bond: radicals formed, bond dissociation enthalpy (kJ/mol)
- C-C: [CH3] + O=[C]ON=CF, 392.0
- C-O: C[C]=O + [O]N=CF, 320.2
- N-O: CC([O])=O + [N]=CF, 221.8
- C-F: [CH]=NOC(C)=O + [F], 497.8
- C-H: [CH2]C(=O)ON=CF + [H], 412.4
- C-H: CC(=O)ON=[C]F + [H], 463.5